Computed reaction enthalpies from bond strengths (gas phase, 298.15 K, bond dissociation enthalpies in kJ/mol, ±2 kJ/mol):

CC(=O)Oc1nc(C(N)=O)co1 + Cl (hydrogen chloride) → NC(=O)c1coc(OC(=O)CCl)n1 + [H][H] (hydrogen)
Broken: C-H in CC(=O)Oc1nc(C(N)=O)co1 413.1, Cl-H in Cl (hydrogen chloride) 431.1
Formed: C-Cl in NC(=O)c1coc(OC(=O)CCl)n1 314.0, H-H in [H][H] (hydrogen) 435.4
ΔH = 844.2 - 749.4 = 94.8 kJ/mol

CC(=O)Oc1nc(C)co1 + F (hydrogen fluoride) → CF (fluoromethane) + Cc1coc(OC=O)n1
Broken: C-C in CC(=O)Oc1nc(C)co1 397.3, F-H in F (hydrogen fluoride) 570.3
Formed: C-F in CF (fluoromethane) 461.5, C-H in Cc1coc(OC=O)n1 415.0
ΔH = 967.6 - 876.5 = 91.1 kJ/mol